Proton affinities of CCCC(=O)Nc1nccnc1CC(O)(S)[Si](C)(C)C, calculated (gas phase, 298.15 K, ±0.7 kcal/mol)

| ion formed | atom | proton affinity (kcal/mol) |
| --- | --- | --- |
| CCCC(=O)Nc1[nH+]ccnc1CC(O)(S)[Si](C)(C)C | N | 232.6 |
| CCCC(=[OH+])Nc1nccnc1CC(O)(S)[Si](C)(C)C | O | 229.8 |
| CCCC(=O)Nc1ncc[nH+]c1CC(O)(S)[Si](C)(C)C | N | 228.3 |
| CCCC(=O)Nc1nccnc1CC(O)([SH2+])[Si](C)(C)C | S | 215.5 |